## Conformers of Br[C@H]1CC[C@@H]2COCS[C@H]2CC1, computed (isolated molecules, atoms numbered as in the SMILES, hydrogens last, ±0.4 kJ/mol)

| conformer | shape | relative energy (kJ/mol) |
| --- | --- | --- |
| 1 | C4 on C5 equatorial; C11 on C10 equatorial | 0.00 |
| 2 | C4 on C5 equatorial; C11 on C10 equatorial | 1.20 |
| 3 | C4 on C5 equatorial; C11 on C10 equatorial | 11.84 |
| 4 | differs in other angles | 15.48 |
| 5 | differs in other angles | 17.57 |